Conformers of O=CN1CCN(C(=O)O)CC1, calculated (isolated molecules, atoms numbered as in the SMILES, hydrogens last, machine-learned potential, ±0.4 kJ/mol):

conformer,shape,relative energy (kJ/mol)
1,O1-C2-N3-C4 -177°; C5-N6-C7-O8 -5°; N6-C7-O9-H17 179°,0.0
2,O1-C2-N3-C4 178°; C5-N6-C7-O8 -6°; N6-C7-O9-H17 179°,0.1
3,O1-C2-N3-C4 -177°; C5-N6-C7-O8 2°; N6-C7-O9-H17 -179°,15.9